## Geometry and vibrations, calculated (isolated molecules, Å, at the energy minimum)

### O=C(O)N1[C@@H](Sc2cnns2)CCC[C@@]1(CCO)C(=O)O, C11H15N3O5S2

Frequencies (harmonic, cm-1): 24, 39, 55, 56, 76, 94, 100, 112, 128, 143, 156, 178, 197, 242, 251, 278, 290, 301, 318, 343, 348, 385, 404, 421, 449, 462, 511, 526, 536, 555, 586, 594, 612, 636, 646, 658, 707, 721, 750, 765, 784, 793, 836, 878, 901, 903, 912, 956, 984, 1036, 1049, 1064, 1073, 1079, 1091, 1107, 1120, 1125, 1140, 1175, 1188, 1202, 1214, 1248, 1254, 1260, 1294, 1300, 1322, 1331, 1341, 1372, 1375, 1386, 1396, 1405, 1410, 1434, 1442, 1472, 1486, 1493, 1498, 1506, 1518, 1795, 1828, 3017, 3038, 3045, 3048, 3058, 3098, 3110, 3124, 3127, 3153, 3153, 3266, 3770, 3792, 3842
Zero-point energy: 173.1 kcal/mol
Entropy at 298.15 K (vibrations below 60 cm^-1 counted as 60): 615.3 J/(mol K)
Rotational constants (GHz): 0.461, 0.202, 0.187

36
O=C(O)N1[C@@H](Sc2cnns2)CCC[C@@]1(CCO)C(=O)O C11H15N3O5S2
S 0.68 -0.42 -2.66
C 1.94 0.46 0.97
N -3.16 0.05 -3.64
N -0.20 -0.42 0.02
H 2.04 -0.21 1.83
H 2.37 1.41 1.26
H -2.99 -1.50 -0.59
H 0.00 -2.13 -1.12
H 0.52 3.84 0.17
H -1.26 -0.99 2.50
H 2.48 -2.00 -1.35
H -1.86 1.41 -2.66
S -1.63 -1.85 -4.01
C -1.57 -0.47 0.00
O -0.74 -0.23 4.28
H 3.71 -0.34 0.07
H 2.67 0.51 -1.06
C 2.67 -0.16 -0.20
C 0.42 0.69 0.76
C 0.54 -1.20 -0.98
H 0.47 -1.11 2.84
C 1.97 -1.46 -0.55
C -0.41 -0.46 2.92
N -3.15 -1.14 -4.15
O 0.74 3.05 0.68
H -1.12 1.40 2.16
H 1.95 -2.11 0.33
O -0.39 2.14 -1.03
C 0.20 2.01 0.01
O -2.31 0.34 0.50
H 0.54 1.46 2.75
H -0.01 0.23 4.70
C -0.97 -0.50 -3.22
O -2.03 -1.59 -0.59
C -1.96 0.44 -3.12
C -0.18 0.86 2.18

### O=C(O)N1[C@@H](Sc2cnns2)CCC[C@]1(CCO)C(=O)O, C11H15N3O5S2

Frequencies (harmonic, cm-1): 10, 22, 39, 69, 83, 88, 92, 110, 138, 160, 172, 197, 206, 232, 246, 249, 259, 288, 291, 328, 362, 370, 393, 412, 440, 459, 523, 526, 541, 560, 596, 598, 612, 633, 642, 651, 722, 727, 739, 756, 781, 789, 858, 872, 878, 880, 908, 982, 995, 1009, 1047, 1064, 1069, 1083, 1090, 1125, 1127, 1141, 1145, 1195, 1214, 1224, 1226, 1259, 1265, 1268, 1274, 1290, 1311, 1327, 1347, 1364, 1373, 1382, 1389, 1404, 1414, 1459, 1468, 1473, 1482, 1492, 1500, 1507, 1525, 1788, 1815, 3028, 3036, 3052, 3054, 3060, 3096, 3097, 3100, 3110, 3118, 3140, 3245, 3768, 3805, 3859
Zero-point energy: 173.0 kcal/mol
Entropy at 298.15 K (vibrations below 60 cm^-1 counted as 60): 616.0 J/(mol K)
Rotational constants (GHz): 0.507, 0.165, 0.162

36
O=C(O)N1[C@@H](Sc2cnns2)CCC[C@]1(CCO)C(=O)O C11H15N3O5S2
C 1.52 0.27 -0.09
N -5.11 -1.81 1.53
H 2.72 -1.26 0.81
C 1.42 -0.59 -1.35
H 0.36 -2.15 0.84
H -3.58 -2.94 0.60
C -3.94 -1.95 0.85
C -0.40 -0.52 2.03
O 0.86 2.67 -1.24
H 1.68 0.86 -2.93
S -1.83 -0.58 -0.38
O 2.85 2.10 0.76
H -1.50 1.15 1.24
C -3.31 -0.77 0.53
C 1.88 -0.63 1.11
H 2.23 0.02 1.92
H 4.21 1.77 -1.02
H 1.04 -2.06 2.46
C 0.98 0.08 -2.64
H 0.73 -1.41 -1.16
C -0.83 0.37 0.88
O 3.51 1.11 -1.14
H -0.01 0.52 -2.53
C 0.07 2.18 -0.46
N -5.42 -0.58 1.77
H 2.40 -1.04 -1.53
H 0.70 -0.58 -4.45
O -1.11 2.76 -0.16
H -1.12 3.58 -0.67
O 0.94 -0.97 -3.61
C 2.66 1.30 -0.12
H -1.27 -1.06 2.39
C 0.71 -1.46 1.61
H -0.05 0.13 2.83
N 0.28 1.01 0.21
S -4.28 0.48 1.13

### O=C(O)N1[C@@H]2CC[C@@H]3CN[C@@H](S)C[C@@H]3S[C@@H]2O[C@]1(NO)B(O)O, C11H20BN3O6S2

Frequencies (harmonic, cm-1): 32, 47, 56, 71, 86, 96, 111, 117, 132, 160, 172, 191, 198, 212, 226, 247, 258, 283, 290, 300, 312, 336, 346, 378, 393, 406, 442, 459, 464, 474, 512, 522, 544, 548, 570, 586, 601, 617, 645, 681, 698, 738, 765, 778, 784, 806, 814, 819, 844, 862, 879, 884, 917, 931, 964, 976, 984, 998, 1012, 1031, 1048, 1063, 1087, 1094, 1098, 1110, 1116, 1136, 1148, 1159, 1161, 1192, 1207, 1211, 1234, 1248, 1252, 1254, 1274, 1280, 1313, 1330, 1331, 1339, 1354, 1363, 1370, 1384, 1386, 1387, 1398, 1401, 1405, 1413, 1477, 1487, 1492, 1495, 1499, 1501, 1506, 1512, 1745, 2708, 2984, 3023, 3044, 3054, 3054, 3056, 3070, 3072, 3083, 3092, 3096, 3098, 3101, 3480, 3492, 3655, 3698, 3800, 3839
Zero-point energy: 216.4 kcal/mol
Entropy at 298.15 K (vibrations below 60 cm^-1 counted as 60): 641.0 J/(mol K)
Rotational constants (GHz): 0.448, 0.136, 0.126

43
O=C(O)N1[C@@H]2CC[C@@H]3CN[C@@H](S)C[C@@H]3S[C@@H]2O[C@]1(NO)B(O)O C11H20BN3O6S2
S 3.34 -4.55 -1.13
H -0.39 3.53 2.31
N 0.24 2.74 2.27
H -0.85 -2.82 0.32
O -2.56 1.52 3.11
C -0.94 0.84 -1.72
H 1.69 2.07 0.23
O -2.49 3.61 1.33
C 1.23 -1.10 -1.85
B -1.52 0.86 2.56
C -0.46 1.63 1.60
C 0.11 -2.43 -0.04
C 2.19 -2.28 -2.03
N -1.00 2.20 0.35
S 2.17 0.13 -0.87
H 3.18 -1.93 -2.33
H -0.40 0.76 -2.66
O -1.33 -0.44 2.85
C -0.11 -1.60 -1.30
H 2.79 -2.52 0.03
H 0.52 -1.79 0.74
H -0.45 -2.30 -2.08
H 0.62 -4.23 -0.86
O 0.47 0.69 1.14
H -2.82 4.34 -0.78
H -0.30 2.36 4.10
H -1.88 1.33 -1.96
H -2.13 -0.93 -1.56
H 1.81 -2.91 -2.83
O -2.15 3.66 -0.89
C -0.18 1.80 -0.81
C 2.30 -3.11 -0.75
H 0.11 2.69 -1.37
H -1.43 -0.42 -0.06
H 1.07 -0.65 -2.83
C -1.21 -0.54 -1.12
H -2.68 2.39 2.69
C -1.91 3.18 0.34
N 1.02 -3.55 -0.22
O 0.53 2.36 3.61
C 1.04 1.24 -0.06
H 3.28 -5.08 0.10
H -0.52 -0.77 2.46

### O=C(O)N1CC(C(=O)N(CCc2ccccn2)c2nccnn2)C1, C15H16N6O3

Frequencies (harmonic, cm-1): 13, 27, 34, 36, 53, 61, 64, 98, 99, 114, 145, 163, 184, 198, 240, 265, 307, 326, 350, 373, 394, 410, 413, 439, 473, 514, 534, 541, 565, 587, 601, 634, 641, 660, 711, 748, 757, 765, 785, 791, 792, 818, 866, 874, 898, 901, 922, 932, 979, 981, 998, 1005, 1011, 1014, 1020, 1033, 1063, 1070, 1075, 1104, 1117, 1119, 1124, 1133, 1148, 1166, 1173, 1190, 1201, 1210, 1238, 1246, 1258, 1265, 1281, 1296, 1300, 1335, 1340, 1364, 1376, 1399, 1409, 1444, 1471, 1472, 1482, 1491, 1501, 1510, 1513, 1527, 1574, 1597, 1618, 1644, 1745, 1797, 3064, 3065, 3082, 3098, 3121, 3135, 3142, 3153, 3162, 3167, 3177, 3187, 3200, 3213, 3218, 3815
Zero-point energy: 196.6 kcal/mol
Entropy at 298.15 K (vibrations below 60 cm^-1 counted as 60): 630.9 J/(mol K)
Rotational constants (GHz): 0.407, 0.158, 0.140

40
O=C(O)N1CC(C(=O)N(CCc2ccccn2)c2nccnn2)C1 C15H16N6O3
H 4.31 -3.03 -1.47
H -3.23 -2.21 -1.35
C -1.12 1.29 -0.06
H -0.38 3.08 -1.18
C 2.62 -0.75 0.37
C -2.26 -2.33 -0.88
H 3.05 -0.71 2.46
H -3.06 1.50 1.03
C 2.29 -0.35 1.78
C 3.45 -1.83 0.09
N -2.39 2.93 -0.40
H 3.90 -2.39 0.90
H -1.83 -4.30 -1.69
O -0.15 1.52 2.10
C -2.65 1.56 0.02
C -0.93 2.81 -0.28
N 2.04 -0.03 -0.60
N 0.12 -2.66 0.32
C -1.50 -3.48 -1.06
O -2.47 5.15 -0.16
H 3.20 -1.70 -3.28
H -0.52 3.32 0.58
C 3.67 -2.19 -1.23
N -0.14 -0.58 1.30
C -3.16 3.99 -0.06
N -0.34 -3.64 -0.45
H -3.26 0.98 -0.67
N -1.84 -1.36 -0.09
H 0.98 -1.98 2.33
H -0.84 0.70 -0.92
C 0.94 -0.91 2.24
H 1.77 0.22 -2.62
C -0.47 0.77 1.20
O -4.32 3.92 0.28
C 3.06 -1.46 -2.24
C -0.64 -1.56 0.46
H 2.26 0.74 1.84
H 0.68 -0.47 3.20
C 2.26 -0.39 -1.87
H -3.10 5.84 0.07

### O=C(O)N1C[C@@H](Cl)[C@@H](O[C@@H]2CNCN2)[C@H](OC(F)(F)F)C1, C10H15ClF3N3O4

Frequencies (harmonic, cm-1): 25, 29, 40, 41, 47, 64, 81, 92, 109, 124, 164, 182, 203, 234, 260, 284, 302, 356, 380, 403, 423, 441, 459, 504, 514, 535, 573, 585, 612, 626, 631, 663, 682, 728, 742, 782, 795, 830, 841, 866, 878, 898, 916, 952, 955, 976, 986, 997, 1014, 1037, 1068, 1087, 1094, 1134, 1143, 1146, 1164, 1173, 1189, 1195, 1209, 1222, 1266, 1272, 1288, 1297, 1307, 1311, 1322, 1342, 1344, 1350, 1361, 1380, 1384, 1398, 1403, 1409, 1427, 1448, 1479, 1483, 1483, 1504, 1513, 1537, 1792, 3015, 3047, 3061, 3074, 3079, 3092, 3098, 3111, 3116, 3122, 3170, 3178, 3539, 3550, 3810
Zero-point energy: 175.6 kcal/mol
Entropy at 298.15 K (vibrations below 60 cm^-1 counted as 60): 609.3 J/(mol K)
Rotational constants (GHz): 0.351, 0.215, 0.164

36
O=C(O)N1C[C@@H](Cl)[C@@H](O[C@@H]2CNCN2)[C@H](OC(F)(F)F)C1 C10H15ClF3N3O4
H 1.76 -2.47 3.83
H -1.78 1.15 -4.68
O -1.67 0.62 -3.88
N -0.22 -0.76 3.49
O -2.14 2.65 -3.03
F 1.24 -1.32 -3.36
C -1.80 1.71 -0.46
C 0.39 0.67 0.22
H -1.16 -0.39 3.49
C -1.13 -0.42 -1.47
C 1.86 -0.28 -2.80
H 0.79 -1.16 -0.81
H -1.64 -0.98 -0.69
O 1.03 0.49 -2.07
F 2.38 0.47 -3.76
C 0.57 -0.16 2.47
H 1.43 0.89 0.44
N -1.78 0.86 -1.65
H 0.15 2.55 -0.82
H 1.90 -1.34 1.22
C 1.72 -1.17 2.28
H -0.45 -2.78 4.09
H 2.65 -0.80 2.73
C 0.31 -0.21 -1.03
H -1.16 -0.98 -2.39
H 0.89 0.85 2.74
C -0.13 -2.20 3.22
O -0.22 -0.05 1.26
C -1.87 1.48 -2.86
F 2.86 -0.78 -2.06
C -0.36 1.98 -0.04
H -0.72 -2.50 2.35
Cl -0.35 3.00 1.42
N 1.28 -2.41 2.94
H -2.31 2.63 -0.69
H -2.32 1.19 0.34

### O=C(O)N1C[C@@H](Cl)[C@@H](O[C@H]2CNCN2)[C@@H](OC(F)(F)F)C1, C10H15ClF3N3O4

Frequencies (harmonic, cm-1): 25, 37, 43, 49, 57, 60, 82, 96, 108, 130, 167, 178, 220, 256, 264, 288, 303, 344, 376, 395, 409, 433, 458, 499, 550, 552, 581, 594, 613, 637, 644, 667, 684, 704, 739, 782, 788, 805, 836, 860, 881, 902, 926, 930, 936, 987, 989, 998, 1032, 1066, 1089, 1094, 1102, 1110, 1116, 1117, 1157, 1176, 1185, 1191, 1206, 1246, 1262, 1271, 1302, 1302, 1310, 1320, 1328, 1329, 1343, 1351, 1361, 1370, 1375, 1390, 1397, 1420, 1439, 1453, 1474, 1483, 1488, 1499, 1518, 1520, 1791, 3065, 3072, 3075, 3079, 3080, 3084, 3090, 3096, 3134, 3144, 3172, 3181, 3511, 3533, 3811
Zero-point energy: 175.8 kcal/mol
Entropy at 298.15 K (vibrations below 60 cm^-1 counted as 60): 607.8 J/(mol K)
Rotational constants (GHz): 0.333, 0.237, 0.164

36
O=C(O)N1C[C@@H](Cl)[C@@H](O[C@H]2CNCN2)[C@@H](OC(F)(F)F)C1 C10H15ClF3N3O4
H -3.06 1.91 2.08
H -4.43 0.15 1.88
N -2.04 -1.04 1.46
H 0.43 -0.98 1.33
C 1.76 0.72 1.08
O 4.41 1.65 -1.17
N -3.93 0.30 1.02
O -0.32 -1.37 -1.23
H 1.09 2.51 0.11
Cl 1.51 1.37 2.72
N 2.15 1.31 -1.23
H 2.66 0.11 1.12
C -2.82 1.22 1.28
H 1.26 0.15 -2.72
H 0.14 1.13 -1.75
O 3.47 0.47 -2.84
H 4.41 0.48 -3.09
C 1.04 0.51 -1.72
C 0.82 -0.65 -0.76
H -3.90 -1.81 0.79
H 2.85 2.45 0.37
C 0.56 -0.13 0.66
F -1.38 -3.23 -1.52
H 1.70 -1.29 -0.77
C -1.59 0.33 1.60
H -2.26 -1.41 2.38
C -3.26 -0.94 0.65
F 0.70 -3.15 -2.09
H -2.96 -0.88 -0.40
H -1.17 0.49 2.59
C -0.21 -2.71 -1.21
C 1.97 1.87 0.10
C 3.42 1.18 -1.69
F 0.17 -3.18 -0.02
O -0.61 0.65 0.62
H -2.59 1.79 0.38